Computed electron affinities of radicals (gas phase, 298.15 K, from a machine-learned potential, ±0.5 kcal/mol)

radical	anion	electron affinity (kcal/mol)
[O]N1CCOC(F)C1	[O-]N1CCOC(F)C1	21.7